Relaxed molecules, calculated positions (Å). Atoms in the order of the SMILES, hydrogens last

**CC#CCO/C=C/C**

Bonds of each atom but hydrogen, with their lengths:
C1: C2 1.459, H9 1.087, H10 1.089, H11 1.089
C2: C1 1.459, C3 1.205
C3: C2 1.205, C4 1.465
C4: C3 1.465, O5 1.418, H12 1.093, H13 1.087
O5: C4 1.418, C6 1.361
C6: O5 1.361, C7 1.334, H14 1.082
C7: C6 1.334, C8 1.497, H15 1.081
C8: C7 1.497, H16 1.090, H17 1.089, H18 1.090

Double bond: C6=C7
Triple bond: C2#C3

atom x y z
C1 -0.691 -3.328 0.199
C2 -1.076 -1.943 -0.052
C3 -1.382 -0.797 -0.263
C4 -1.769 0.592 -0.523
O5 -0.892 1.263 -1.412
C6 0.328 1.603 -0.915
C7 0.827 1.351 0.296
C8 2.192 1.819 0.695
H9 -0.805 -3.930 -0.699
H10 0.348 -3.385 0.520
H11 -1.312 -3.761 0.982
H12 -1.835 1.147 0.416
H13 -2.741 0.620 -1.009
H14 0.894 2.146 -1.660
H15 0.261 0.779 1.018
H16 2.828 0.982 0.985
H17 2.679 2.345 -0.125
H18 2.145 2.498 1.547

**[SiH3]c1cccc(-c2ccncc2)c1**

Bonds of each atom but hydrogen, with their lengths:
Si1: C2 1.864, H14 1.476, H15 1.476, H16 1.478
C2: Si1 1.864, C3 1.399, C13 1.397
C3: C2 1.399, C4 1.390, H17 1.082
C4: C3 1.390, C5 1.388, H18 1.081
C5: C4 1.388, C6 1.396, H19 1.082
C6: C5 1.396, C7 1.478, C13 1.397
C7: C6 1.478, C8 1.394, C12 1.395
C8: C7 1.394, C9 1.389, H20 1.080
C9: C8 1.389, N10 1.335, H21 1.082
N10: C9 1.335, C11 1.335
C11: N10 1.335, C12 1.388, H22 1.083
C12: C7 1.395, C11 1.388, H23 1.082
C13: C2 1.397, C6 1.397, H24 1.084

Aromatic bonds: C2:C3, C2:C13, C3:C4, C4:C5, C5:C6, C6:C13, C7:C8, C7:C12, C8:C9, C9:N10, N10:C11, C11:C12

atom x y z
Si1 2.547 2.948 -0.164
C2 1.939 1.188 -0.255
C3 2.794 0.148 -0.637
C4 2.323 -1.156 -0.738
C5 0.992 -1.440 -0.463
C6 0.116 -0.424 -0.076
C7 -1.303 -0.720 0.212
C8 -1.991 -0.076 1.239
C9 -3.327 -0.386 1.460
N10 -4.016 -1.274 0.740
C11 -3.352 -1.887 -0.243
C12 -2.017 -1.652 -0.541
C13 0.606 0.880 0.028
H14 3.979 2.955 0.192
H15 1.769 3.683 0.852
H16 2.384 3.633 -1.463
H17 3.834 0.354 -0.854
H18 2.995 -1.953 -1.023
H19 0.635 -2.460 -0.524
H20 -1.492 0.640 1.875
H21 -3.870 0.100 2.260
H22 -3.921 -2.600 -0.827
H23 -1.548 -2.171 -1.366
H24 -0.078 1.670 0.317